**Electron affinities of radicals, calculated (isolated molecules, 298.15 K, from a machine-learned potential, ±0.6 kcal/mol)**

radical	anion	electron affinity (kcal/mol)
COc1cc([N]C(C)=O)cc([N+](=O)[O-])c1	COc1cc([N-]C(C)=O)cc([N+](=O)[O-])c1	75.1
[CH2]C(=O)Nc1cc(OC)cc([N+](=O)[O-])c1	[CH2-]C(=O)Nc1cc(OC)cc([N+](=O)[O-])c1	54.9
[CH2]C(=O)Oc1cc(OC)cc(C(C)(C)C)c1	[CH2-]C(=O)Oc1cc(OC)cc(C(C)(C)C)c1	51.2